Calculated reaction energies (gas phase, 298.15 K, from a machine-learned potential, ±0.03 eV)

reaction: reaction enthalpy (eV) | ΔG (eV) | log10 K
- CP(CCl)CC#N + hydrogen chloride, Cl = CP(C)CC#N + chlorine, ClCl: 1.100 | 1.077 | -18.2
- acetylene, C#C + COc1nc(C)co1 = C#Cc1coc(OC)n1 + methane, C: -0.210 | -0.204 | 3.4
- CCC1CCCCCO1 = C1CCC2CCC2OC1 + hydrogen, [H][H]: 1.345 | 1.034 | -17.5
- Clc1coc2c1CCC2 + hydrogen chloride, Cl = c1cc2c(o1)CCC2 + chlorine, ClCl: 1.156 | 1.141 | -19.3
- C=CN(COCCl)C(=O)O + hydrogen chloride, Cl = C=CN(COC)C(=O)O + chlorine, ClCl: 1.315 | 1.287 | -21.8
- C=C(COC)C(C)Cl = C=CC(=C)COC + hydrogen chloride, Cl: 0.594 | 0.133 | -2.2
- CCc1c(SC)coc1Cl + hydrogen chloride, Cl = CCc1cocc1SC + chlorine, ClCl: 1.194 | 1.178 | -19.9